Relaxed molecules: computed positions (Å); atoms in the order of the SMILES, hydrogens last

**COC(=O)/C=C\c1cccc(CCl)c1**

25
COC(=O)/C=C\c1cccc(CCl)c1
C -1.914 3.576 2.061
O -0.543 3.247 1.824
C -0.353 2.053 1.228
O -1.269 1.323 0.931
C 1.093 1.827 1.049
C 1.729 0.757 0.537
C 1.265 -0.493 -0.075
C 2.131 -1.591 -0.003
C 1.783 -2.815 -0.559
C 0.571 -2.951 -1.223
C -0.290 -1.859 -1.334
C -1.585 -1.993 -2.066
Cl -1.342 -1.878 -3.846
C 0.057 -0.642 -0.762
H -2.461 3.611 1.122
H -1.902 4.551 2.535
H -2.374 2.836 2.712
H 1.704 2.626 1.443
H 2.811 0.813 0.607
H 3.082 -1.481 0.503
H 2.457 -3.655 -0.479
H 0.296 -3.899 -1.669
H -2.275 -1.199 -1.800
H -2.051 -2.958 -1.893
H -0.619 0.194 -0.843

Bonds of each atom but hydrogen, with their lengths:
C1: O2 1.430, H15 1.087, H16 1.084, H17 1.088
O2: C1 1.430, C3 1.348
C3: O2 1.348, O4 1.208, C5 1.474
O4: C3 1.208
C5: C3 1.474, C6 1.346, H18 1.080
C6: C5 1.346, C7 1.467, H19 1.086
C7: C6 1.467, C8 1.400, C14 1.398
C8: C7 1.400, C9 1.389, H20 1.083
C9: C8 1.389, C10 1.389, H21 1.080
C10: C9 1.389, C11 1.395, H22 1.083
C11: C10 1.395, C12 1.494, C14 1.389
C12: C11 1.494, Cl13 1.800, H23 1.085, H24 1.085
Cl13: C12 1.800
C14: C7 1.398, C11 1.389, H25 1.078

**CN(C)/C=C/C=C/C=C/c1ccco1**

29
CN(C)/C=C/C=C/C=C/c1ccco1
C 1.770 -4.487 -0.274
N 0.339 -4.355 -0.136
C -0.279 -5.372 0.692
C -0.164 -3.081 0.003
C 0.507 -1.916 -0.138
C -0.168 -0.645 -0.057
C 0.436 0.556 -0.194
C -0.267 1.810 -0.102
C 0.326 3.013 -0.242
C -0.356 4.277 -0.156
C 0.086 5.564 -0.274
C -1.054 6.405 -0.093
C -2.102 5.572 0.120
O -1.700 4.274 0.086
H 2.117 -3.902 -1.123
H 2.305 -4.149 0.622
H 2.013 -5.532 -0.453
H 0.071 -5.329 1.730
H -1.358 -5.236 0.687
H -0.053 -6.357 0.290
H -1.228 -3.051 0.214
H 1.573 -1.911 -0.324
H -1.237 -0.664 0.132
H 1.503 0.594 -0.386
H -1.334 1.773 0.089
H 1.390 3.072 -0.433
H 1.101 5.863 -0.464
H -1.091 7.479 -0.119
H -3.148 5.734 0.303

Bonds of each atom but hydrogen, with their lengths:
C1: N2 1.444, H15 1.088, H16 1.097, H17 1.088
N2: C1 1.444, C3 1.450, C4 1.377
C3: N2 1.450, H18 1.096, H19 1.088, H20 1.088
C4: N2 1.377, C5 1.352, H21 1.085
C5: C4 1.352, C6 1.441, H22 1.082
C6: C5 1.441, C7 1.351, H23 1.086
C7: C6 1.351, C8 1.441, H24 1.085
C8: C7 1.441, C9 1.349, H25 1.085
C9: C8 1.349, C10 1.439, H26 1.083
C10: C9 1.439, C11 1.366, O14 1.366
C11: C10 1.366, C12 1.428, H27 1.075
C12: C11 1.428, C13 1.356, H28 1.075
C13: C12 1.356, O14 1.359, H29 1.074
O14: C10 1.366, C13 1.359